Acidities, calculated (isolated molecules, 298.15 K, ±0.5 kcal/mol)

CS(=O)NC(=S)NBr

| ion formed | atom | deprotonation enthalpy (kcal/mol) |
| --- | --- | --- |
| CS(=O)[N-]C(=S)NBr | N | 321.0 |
| CS(=O)NC(=S)[N-]Br | N | 321.2 |

NC1CN(C=O)CCO1

| ion formed | atom | deprotonation enthalpy (kcal/mol) |
| --- | --- | --- |
| [NH-]C1CN(C=O)CCO1 | N | 375.4 |

CCc1cccc(NC(=O)CC(N)=O)c1

| ion formed | atom | deprotonation enthalpy (kcal/mol) |
| --- | --- | --- |
| CCc1cccc([N-]C(=O)CC(N)=O)c1 | N | 338.9 |
| CCc1cccc(NC(=O)[CH-]C(N)=O)c1 | C | 340.6 |
| CCc1cccc(NC(=O)CC([NH-])=O)c1 | N | 342.3 |

O=CC=CC(O)C=O

| ion formed | atom | deprotonation enthalpy (kcal/mol) |
| --- | --- | --- |
| O=CC=C[C-](O)C=O | C | 320.8 |
| O=CC=CC([O-])C=O | O | 351.4 |

C#CCSSCCC(=O)O

| ion formed | atom | deprotonation enthalpy (kcal/mol) |
| --- | --- | --- |
| C#CCSSCCC(=O)[O-] | O | 335.6 |
| C#CCSSC[CH-]C(=O)O | C | 353.9 |
| [C-]#CCSSCCC(=O)O | C | 366.4 |